**Geometry, computed (gas phase, Å, at the energy minimum)**

CO[C@@]12C[C@@H]1[C@@](C)(C(C)(C)C)C[C@@H](N)[C@H]2[C@H](C)N, C15H30N2O

48
CO[C@@]12C[C@@H]1[C@@](C)(C(C)(C)C)C[C@@H](N)[C@H]2[C@H](C)N C15H30N2O
H -2.621 2.152 2.804
C -0.856 -1.069 -0.099
H -3.992 0.102 1.227
H -1.009 -1.194 -2.339
H 3.566 1.496 -1.122
C 0.479 -1.410 -0.695
H 4.640 0.309 -0.823
H -3.268 -0.247 -0.875
O 1.113 -2.495 -0.068
C 1.405 -0.328 -1.247
C 2.713 -0.218 -0.432
H 0.989 -3.800 -1.677
N 1.469 2.078 -1.821
H 2.501 -2.879 -1.578
H 3.525 0.162 1.517
C -0.816 0.185 2.556
C 2.578 0.301 0.994
H -1.137 -1.755 0.686
H 3.076 -1.242 -0.355
C -1.387 0.362 0.054
C -2.230 2.051 1.791
H 1.745 -0.655 -2.237
H 0.076 0.803 2.473
C -0.276 1.368 -0.292
C -1.883 0.581 1.530
H -1.353 2.693 1.712
H 2.347 1.365 1.002
N 3.727 0.501 -1.214
H -1.053 -2.799 -1.477
C 0.587 0.957 -1.480
H 2.177 -4.175 -0.409
C -0.772 -1.756 -1.448
H -3.405 -0.168 2.863
H -2.992 2.425 1.109
H -0.088 0.734 -2.315
H -1.218 0.327 3.561
H -0.737 2.331 -0.533
H 0.372 1.541 0.563
H 1.808 -0.241 1.542
H 2.041 1.831 -2.621
H -2.189 0.622 -1.950
H -2.994 -1.308 1.586
C -3.141 -0.251 1.808
C 1.725 -3.377 -0.991
H -0.515 -0.858 2.466
H 0.904 2.873 -2.096
H -3.076 1.505 -0.723
C -2.552 0.571 -0.925

Rotational constants (GHz): 0.593, 0.340, 0.296

CO[C@@]12C[C@@H]1[C@@](C)(C(C)(C)C)C[C@H](N)[C@H]2[C@H](C)N, C15H30N2O

48
CO[C@@]12C[C@@H]1[C@@](C)(C(C)(C)C)C[C@H](N)[C@H]2[C@H](C)N C15H30N2O
H -0.790 -3.512 -1.265
H -2.178 1.980 0.027
N 2.213 -0.145 -2.093
H 0.997 -2.022 2.021
C -2.133 -1.012 -1.348
C 1.533 0.902 0.024
H -3.777 -2.320 0.409
C 2.789 2.917 0.888
H 0.967 3.499 -0.922
H 2.210 0.283 0.624
H -0.275 1.143 3.002
C -1.746 -1.875 -0.145
H -1.419 -1.110 -2.166
H 3.314 2.273 1.595
H -3.213 -0.817 1.110
H -3.109 -1.325 -1.724
H -1.581 3.624 -0.245
H 1.648 -1.760 -0.192
H -2.676 -2.358 1.779
C 0.074 -2.373 1.563
H 3.261 1.738 -0.825
H 3.463 3.727 0.606
H 1.125 0.046 2.583
H -1.634 0.286 1.246
C 0.726 -1.340 -0.604
H 1.924 3.346 1.391
C -1.297 2.573 -0.227
H 1.979 -0.862 -2.769
C -0.601 0.002 1.127
C 1.106 0.029 -1.155
H -1.586 -4.023 0.223
H -0.663 -2.488 2.357
N 1.690 2.949 -1.369
C -2.910 -1.831 0.856
H 0.450 -1.990 -1.435
C -0.386 -1.382 0.486
C 0.302 1.178 0.875
H -0.940 2.283 -1.216
C 2.361 2.134 -0.350
O -0.288 2.452 0.759
C -1.647 -3.332 -0.617
H 0.280 -3.352 1.133
H -2.200 0.042 -1.082
H 0.238 0.496 -1.634
H 2.337 0.714 -2.614
C 0.253 0.585 2.242
H 2.354 3.613 -1.749
H -2.544 -3.585 -1.183

Rotational constants (GHz): 0.692, 0.312, 0.289

CO[C@@]12C[C@H]1CC[C@@H](Cl)[C@H]2COc1nc(SC)co1, C13H18ClNO3S

37
CO[C@@]12C[C@H]1CC[C@@H](Cl)[C@H]2COc1nc(SC)co1 C13H18ClNO3S
C 0.703 0.938 0.905
H -2.230 1.033 -2.538
H -3.273 -1.618 3.667
H 0.484 -3.187 5.003
C -0.969 -0.177 2.091
H 2.168 -0.859 -1.494
C 0.811 0.748 -3.551
Cl 3.386 0.679 -0.279
C -2.354 -1.408 3.157
H 0.450 1.694 -3.944
N -0.342 -1.303 2.167
H 0.981 -4.686 4.188
C 2.003 1.011 -2.571
H 0.357 -0.828 -0.208
H -0.980 3.983 -1.057
C 1.958 0.181 -1.259
O -2.191 -0.137 2.643
C -0.389 0.780 -1.398
H 1.120 0.127 -4.390
C -1.242 2.941 -0.894
C -1.592 0.256 -2.144
H 2.956 0.784 -3.047
S -0.957 -3.808 3.169
O -0.246 2.175 -1.553
C 0.619 -3.672 4.040
H 0.962 1.984 0.773
H 1.416 0.462 1.572
H 1.327 -3.117 3.431
C -1.246 -2.120 2.863
O -0.591 0.962 1.547
H 0.095 -0.981 -2.507
H -2.232 2.753 -1.316
H -1.277 2.733 0.175
C -0.210 0.043 -2.697
H 2.018 2.063 -2.297
H -2.107 -0.638 -1.821
C 0.614 0.209 -0.424

Rotational constants (GHz): 0.490, 0.184, 0.162

CO[C@@]12C[C@@]3(S(N)(=O)=O)N[C@@]13CC[C@@H](Nc1nnsn1)CCO2, C11H18N6O4S2

41
CO[C@@]12C[C@@]3(S(N)(=O)=O)N[C@@]13CC[C@@H](Nc1nnsn1)CCO2 C11H18N6O4S2
C -0.307 0.103 1.761
C -0.058 2.268 -1.148
H -2.433 -0.447 0.369
N 2.289 -4.704 -0.022
O -2.384 2.127 -0.163
C -1.149 -1.957 -0.554
H 2.103 -2.405 -0.809
H 0.594 -0.773 -0.790
C -3.141 2.522 -1.299
N 2.130 -5.824 0.591
O -1.442 0.328 -1.274
H -1.562 -2.712 0.116
S 0.666 -5.832 1.363
H -3.521 1.656 -1.839
N 0.205 -4.342 0.904
H -3.968 3.116 -0.925
O 2.761 1.379 1.573
C -1.209 1.447 -0.488
N 0.024 2.578 1.279
H -2.538 3.126 -1.980
H 3.749 3.186 -0.853
H 0.174 0.485 2.660
H -2.975 -1.019 -1.197
H 0.198 -1.972 1.973
H -0.641 3.291 0.995
H 1.525 -0.950 1.447
C 0.736 2.056 0.134
C -0.351 1.251 0.789
N 3.104 3.228 -0.078
H 3.500 3.651 0.750
H -1.088 -2.402 -1.548
C 0.460 -1.145 1.311
C 0.275 -1.588 -0.141
O 2.778 0.914 -0.875
H 0.344 1.747 -2.011
N 1.196 -2.675 -0.466
H -0.264 3.312 -1.376
C 1.191 -3.875 0.159
C -2.091 -0.763 -0.613
S 2.452 1.757 0.234
H -1.331 -0.144 2.042

Rotational constants (GHz): 0.371, 0.144, 0.116

CO[C@@]12CC[C@@H](C(C)(C)C(F)F)[C@@H]1OCNC2, C12H21F2NO2

38
CO[C@@]12CC[C@@H](C(C)(C)C(F)F)[C@@H]1OCNC2 C12H21F2NO2
H -1.269 -0.769 -0.018
C -0.459 1.691 -2.017
N -0.959 2.777 -1.231
H 0.487 -1.067 2.119
H 3.410 -0.735 0.118
H -0.369 -2.650 -0.721
H 1.107 -3.570 -0.455
H -1.968 2.819 -1.315
H -3.369 -0.260 -0.049
F 2.370 -0.212 -2.186
H 0.472 2.644 0.269
H 1.638 0.250 2.137
H 0.641 -1.168 -2.416
H 3.311 -2.471 -0.194
C -1.122 1.253 0.709
C -0.468 0.884 2.044
H 0.307 -2.790 0.904
H -1.200 0.408 2.695
H 1.392 0.681 -0.173
C 1.584 -1.290 -1.889
O -2.529 1.445 0.789
H -1.046 3.386 0.771
C -0.683 0.125 -0.239
H -0.126 1.783 2.558
C 1.415 -1.437 -0.382
C 0.694 -0.078 1.708
H 0.633 1.711 -1.979
H -2.962 -0.392 1.678
C -0.614 2.586 0.170
O -0.927 0.400 -1.606
C 0.559 -2.681 -0.149
C 0.770 -0.148 0.170
C 2.794 -1.624 0.253
C -3.322 0.283 0.897
F 2.222 -2.379 -2.405
H -4.321 0.617 1.163
H -0.785 1.791 -3.048
H 2.693 -1.813 1.321

Rotational constants (GHz): 0.780, 0.353, 0.309

CO[C@@]12CC[C@@H](C(C)(C)C(F)F)[C@H]1OCNC2, C12H21F2NO2

38
CO[C@@]12CC[C@@H](C(C)(C)C(F)F)[C@H]1OCNC2 C12H21F2NO2
F -1.368 -1.549 1.697
C 1.574 -0.404 2.473
C -2.207 -2.277 -0.855
C 0.436 2.975 -0.299
H 0.403 -2.118 0.367
C 2.370 1.674 0.304
C 0.722 -1.665 -0.569
H 2.871 1.833 -0.654
C -0.334 -0.628 -1.049
H 2.563 0.042 2.610
H -0.428 -0.726 -2.133
H -1.550 0.386 1.257
C 1.483 0.439 0.224
H -2.146 -2.452 -1.930
H 0.887 1.002 -1.721
O -0.417 1.824 -0.392
C -2.717 0.113 -1.305
N 1.544 2.845 0.603
C -1.952 -0.571 0.942
H 1.010 -0.306 3.397
H 2.718 -1.381 0.330
H -2.569 -0.019 -2.378
H 1.185 2.750 1.545
H -3.237 -2.440 -0.543
H -0.206 3.790 0.022
F -3.279 -0.610 1.270
H 1.691 -1.466 2.251
C 2.017 -0.871 -0.328
H 3.142 1.580 1.067
H -2.516 1.152 -1.059
H 0.860 -2.465 -1.294
O 0.826 0.261 1.477
C -1.783 -0.839 -0.548
H 2.537 -0.670 -1.267
C 0.373 0.727 -0.787
H 0.832 3.183 -1.299
H -1.579 -3.007 -0.350
H -3.756 -0.112 -1.075

Rotational constants (GHz): 0.730, 0.401, 0.366